Vibrations, calculated (isolated molecules, harmonic):

O=C(/C=C\B(O)O)OCOC(F)(F)F, C5H6BF3O5

Vibrational wavenumbers, cm⁻¹: 20, 27, 44, 56, 94, 120, 151, 237, 240, 277, 302, 359, 414, 445, 478, 523, 543, 604, 614, 626, 660, 694, 718, 747, 789, 816, 857, 866, 932, 1040, 1042, 1054, 1102, 1143, 1168, 1203, 1213, 1228, 1271, 1326, 1347, 1361, 1446, 1463, 1473, 1519, 1673, 1773, 3124, 3142, 3190, 3200, 3639, 3853
Zero-point energy: 348.4 kJ/mol
Entropy at 298.15 K (vibrations below 60 cm^-1 counted as 60): 488.7 J/(mol K)
Rotational constants (GHz): 1.938, 0.247, 0.242

O=C(/C=C/B(O)O)OC[N+](=O)[O-], C4H6BNO6

Vibrational wavenumbers, cm⁻¹: 29, 37, 48, 90, 96, 125, 150, 225, 282, 335, 354, 446, 492, 522, 550, 567, 572, 618, 698, 726, 756, 834, 890, 918, 933, 1012, 1027, 1032, 1110, 1138, 1189, 1254, 1306, 1335, 1378, 1387, 1412, 1447, 1474, 1642, 1687, 1809, 3124, 3142, 3206, 3206, 3862, 3894
Zero-point energy: 325.2 kJ/mol
Entropy at 298.15 K (vibrations below 60 cm^-1 counted as 60): 464.0 J/(mol K)
Rotational constants (GHz): 2.904, 0.328, 0.322

O=C(/C=C\B(O)O)OC[N+](=O)[O-], C4H6BNO6

Vibrational wavenumbers, cm⁻¹: 27, 41, 64, 79, 114, 180, 240, 266, 295, 344, 370, 444, 518, 535, 572, 625, 626, 718, 725, 748, 788, 803, 853, 919, 930, 1040, 1041, 1111, 1133, 1140, 1207, 1229, 1306, 1345, 1384, 1409, 1451, 1472, 1478, 1644, 1673, 1780, 3127, 3144, 3193, 3209, 3662, 3853
Zero-point energy: 328.1 kJ/mol
Entropy at 298.15 K (vibrations below 60 cm^-1 counted as 60): 451.2 J/(mol K)
Rotational constants (GHz): 2.499, 0.408, 0.384

O=C(/C=C\B(O)O)OCc1ccco1, C8H9BO5

Vibrational wavenumbers, cm⁻¹: 21, 42, 50, 64, 103, 158, 176, 243, 268, 295, 303, 377, 423, 492, 538, 602, 612, 623, 653, 718, 741, 756, 769, 792, 840, 846, 861, 890, 900, 917, 944, 997, 1008, 1038, 1041, 1043, 1111, 1158, 1186, 1217, 1235, 1258, 1266, 1327, 1355, 1402, 1433, 1454, 1468, 1482, 1540, 1644, 1674, 1745, 3106, 3140, 3170, 3187, 3263, 3274, 3293, 3586, 3855
Zero-point energy: 454.4 kJ/mol
Entropy at 298.15 K (vibrations below 60 cm^-1 counted as 60): 477.6 J/(mol K)
Rotational constants (GHz): 1.617, 0.302, 0.281

O=C(/C=C\Br)OCB(O)O, C4H6BBrO4

Vibrational wavenumbers, cm⁻¹: 24, 53, 73, 95, 166, 227, 232, 276, 356, 380, 441, 509, 610, 630, 661, 678, 752, 764, 807, 831, 889, 954, 965, 1014, 1045, 1106, 1202, 1247, 1288, 1324, 1387, 1422, 1467, 1475, 1658, 1752, 3055, 3148, 3197, 3223, 3731, 3849
Zero-point energy: 292.9 kJ/mol
Entropy at 298.15 K (vibrations below 60 cm^-1 counted as 60): 437.0 J/(mol K)
Rotational constants (GHz): 2.641, 0.351, 0.322

O=C(/C=C/Br)OCOc1ccccc1, C10H9BrO3

Vibrational wavenumbers, cm⁻¹: 19, 45, 46, 70, 118, 131, 169, 205, 239, 253, 339, 377, 420, 466, 512, 544, 608, 632, 695, 703, 724, 767, 780, 798, 837, 856, 908, 937, 969, 980, 999, 1015, 1019, 1046, 1102, 1112, 1160, 1171, 1186, 1197, 1244, 1272, 1320, 1324, 1355, 1361, 1450, 1492, 1512, 1535, 1640, 1652, 1654, 1796, 3091, 3178, 3186, 3193, 3207, 3214, 3221, 3224, 3224
Zero-point energy: 451.6 kJ/mol
Entropy at 298.15 K (vibrations below 60 cm^-1 counted as 60): 490.0 J/(mol K)
Rotational constants (GHz): 1.050, 0.167, 0.154